Calculated enthalpies of isomers of C7H14N2O2S (isolated molecules, 298.15 K, ±0.01 eV)

isomer: relative enthalpy (eV)
C[S@@](=O)[C@H](N)C(=O)NCC1CC1: 0.000
C[S@@](=O)[C@@H](N)C(=O)NCC1CC1: 0.092